# Bonds broken and formed (computed, isolated molecules, 298.15 K, bond dissociation enthalpies in kJ/mol, ±2 kJ/mol)

O=CC1CCC(Cl)C1 + F -> FC1CCC(Cl)C1 + C=O; broken C-C in O=CC1CCC(Cl)C1 338.3, F-H in F 570.3; formed C-F in FC1CCC(Cl)C1 470.4, C-H in C=O 368.5; ΔH 908.6 - 838.9 = 69.7 kJ/mol

Fc1ccc(S)cc1 + [H][H] -> S + Fc1ccccc1; broken S-C in Fc1ccc(S)cc1 366.6, H-H in [H][H] 435.4; formed S-H in S 380.5, C-H in Fc1ccccc1 475.6; ΔH 802.0 - 856.1 = -54.1 kJ/mol

C#CCC=CC=CC#N + N -> C#CCN + C=CC=CC#N; broken C-C in C#CCC=CC=CC#N 380.8, N-H in N 448.6; formed C-N in C#CCN 308.8, C-H in C=CC=CC#N 468.3; ΔH 829.4 - 777.1 = 52.3 kJ/mol

COCCO[N+](=O)[O-] + O -> O=[N+]([O-])OCCO + CO; broken C-O in COCCO[N+](=O)[O-] 357.0, O-H in O 496.4; formed C-O in O=[N+]([O-])OCCO 397.4, O-H in CO 438.1; ΔH 853.4 - 835.5 = 17.9 kJ/mol

N#CCC(=O)F + Cl -> O=C(F)Cl + CC#N; broken C-C in N#CCC(=O)F 346.2, Cl-H in Cl 431.1; formed C-Cl in O=C(F)Cl 355.6, C-H in CC#N 403.1; ΔH 777.3 - 758.7 = 18.6 kJ/mol

C=C(C)C1NC1OC + CCl -> C=C(C)C + COC1NC1Cl; broken C-C in C=C(C)C1NC1OC 440.0, C-Cl in CCl 349.7; formed C-C in C=C(C)C 415.3, C-Cl in COC1NC1Cl 374.1; ΔH 789.7 - 789.4 = 0.3 kJ/mol

CC(=O)OCC#CCO + O -> OC#CCO + COC(C)=O; broken C-C in CC(=O)OCC#CCO 507.9, O-H in O 496.4; formed C-O in OC#CCO 510.1, C-H in COC(C)=O 415.7; ΔH 1004.3 - 925.8 = 78.5 kJ/mol